## Calculated bonds broken and formed (isolated molecules, 298.15 K, bond dissociation enthalpies in kcal/mol, from a machine-learned potential, ±0.4 kcal/mol)

COC(C)Cl + methane, C -> chloromethane, CCl + CCOC; broken Cl-C in COC(C)Cl 84.8, C-H in methane, C 104.7; formed Cl-C in chloromethane, CCl 83.6, C-H in CCOC 95.0; ΔH 189.5 - 178.6 = 10.9 kcal/mol